# Computed reaction enthalpies from bond strengths (isolated molecules, 298.15 K, bond dissociation enthalpies in kJ/mol, ±2 kJ/mol)

OC1CC1OC(F)(F)F + water, O -> OC1(O)CC1OC(F)(F)F + hydrogen, [H][H]: ΔH 54.8 kJ/mol
  broken: C-H in OC1CC1OC(F)(F)F 431.5, O-H in water, O 496.4
  formed: C-O in OC1(O)CC1OC(F)(F)F 437.7, H-H in hydrogen, [H][H] 435.4